Distorted molecules: calculated positions (Å), displacements from the relaxed shape (Å), forces (eV/Å, ±0.009) and work on the way back, half of force times distance (eV); atoms in the order of the SMILES, hydrogens last

CC(=O)O/C=C\C=C\c1cccs1

{"atoms": ["C", "C", "O", "O", "C", "C", "C", "C", "C", "C", "C", "C", "S", "H", "H", "H", "H", "H", "H", "H", "H", "H", "H"],
 "positions": [[3.102, 2.868, -1.787], [2.727, 1.561, -2.501], [3.1, 0.996, -3.451], [1.891, 0.8, -1.715], [1.361, -0.435, -2.132], [0.505, -1.106, -1.624], [-0.101, -0.726, -0.387], [-1.222, -1.359, 0.289], [-1.737, -0.977, 1.403], [-2.852, -1.717, 2.165], [-3.124, -1.177, 3.465], [-2.587, -0.07, 3.688], [-1.359, 0.472, 2.353], [3.205, 2.636, -0.7], [2.178, 3.425, -1.885], [3.882, 3.241, -2.283], [1.709, -0.631, -3.144], [0.168, -2.046, -2.033], [0.196, 0.289, 0.102], [-1.428, -2.472, -0.062], [-3.003, -2.727, 1.858], [-4.194, -1.692, 4.071], [-2.688, 0.758, 4.587]],
 "displacements": [[0.037, 0.07, 0.008], [-0.015, 0.066, -0.045], [-0.141, -0.068, 0.007], [0.115, -0.039, 0.037], [-0.004, -0.052, 0.108], [0.061, -0.02, -0.053], [0.079, -0.058, -0.049], [-0.119, 0.053, -0.013], [0.03, 0.078, -0.134], [-0.119, 0.066, -0.023], [0.072, -0.014, 0.086], [-0.015, -0.098, 0.07], [0.065, 0.071, -0.048], [-0.139, 0.01, 0.058], [-0.004, -0.009, -0.086], [0.008, -0.039, 0.047], [-0.124, 0.064, 0.015], [0.012, -0.008, -0.035], [0.076, -0.001, 0.033], [-0.031, -0.105, 0.057], [0.093, 0.002, 0.045], [-0.241, -0.114, 0.047], [0.035, 0.053, 0.147]],
 "forces": [[-3.954, -3.222, 1.503], [-0.768, -1.845, 2.813], [2.082, 0.711, -3.545], [-2.048, 0.145, 2.641], [9.043, 7.115, -7.678], [-7.794, -5.66, 6.296], [-2.911, 1.104, 3.348], [5.918, -3.557, -8.069], [-6.31, 0.89, 8.811], [4.094, 1.429, -1.673], [-6.797, -7.08, -0.952], [4.34, 9.325, 2.763], [-1.722, -1.34, 1.126], [0.325, 0.275, -1.067], [0.127, 0.719, 0.011], [3.018, 1.844, -1.457], [0.26, -0.319, 0.318], [0.129, 0.09, -0.399], [-0.317, -1.839, -1.116], [-0.03, 2.444, 0.51], [-0.616, -0.419, -0.168], [3.753, 1.732, -1.523], [0.178, -2.544, -2.493]],
 "work": [[0.18], [0.118], [0.183], [0.072], [0.618], [0.348], [0.229], [0.394], [0.65], [0.177], [0.236], [0.393], [0.131], [0.052], [0.004], [0.058], [0.024], [-0.007], [0.03], [0.113], [0.033], [0.587], [0.248]]}

Sum of the work: 4.870 eV. Energy above the relaxed shape: 5.027 eV

O=CN(CCC(=O)O)Cc1ccc([N+](=O)[O-])cc1

{"atoms": ["O", "C", "N", "C", "C", "C", "O", "O", "C", "C", "C", "C", "C", "N", "O", "O", "C", "C", "H", "H", "H", "H", "H", "H", "H", "H", "H", "H", "H", "H"],
 "positions": [[-1.632, 3.427, 0.5], [-1.053, 2.59, 1.122], [-0.863, 1.299, 0.541], [-1.402, 0.9, -0.615], [-3.129, 0.9, -0.499], [-3.516, -0.695, 0.169], [-2.636, -1.37, 0.522], [-4.901, -0.511, 0.458], [-0.142, 0.416, 1.339], [1.079, -0.303, 0.537], [2.028, 0.674, 0.109], [2.983, 0.256, -0.724], [3.336, -1.254, -0.866], [4.371, -1.826, -1.773], [5.223, -0.85, -2.256], [4.216, -3.039, -1.793], [2.169, -2.152, -0.512], [1.287, -1.559, 0.354], [-0.734, 2.883, 2.122], [-1.165, -0.109, -0.97], [-1.456, 1.634, -1.676], [-3.419, 1.73, -0.125], [-3.606, 0.704, -1.542], [-4.789, -1.383, 0.889], [-0.741, -0.549, 1.706], [0.235, 0.785, 2.333], [1.807, 1.686, 0.409], [3.922, 0.981, -0.957], [2.38, -3.071, -0.517], [0.346, -2.22, 0.79]],
 "displacements": [[0.062, -0.009, 0.073], [0.012, 0.004, 0.092], [0.07, -0.003, -0.079], [0.144, -0.023, 0.03], [-0.079, 0.163, 0.036], [-0.084, -0.203, -0.07], [0.041, -0.009, -0.076], [-0.148, 0.028, -0.02], [0.014, 0.076, -0.041], [0.064, -0.1, -0.061], [0.038, 0.014, 0.013], [-0.09, 0.089, -0.109], [0.176, -0.05, -0.05], [0.066, -0.089, -0.207], [0.087, 0.089, -0.283], [-0.14, -0.094, -0.056], [-0.036, -0.067, -0.171], [0.161, 0.012, -0.014], [-0.192, 0.092, 0.146], [-0.093, -0.113, 0.016], [-0.111, -0.079, -0.31], [0.09, 0.119, -0.048], [-0.114, 0.061, -0.013], [0.13, -0.018, -0.06], [0.052, -0.064, 0.011], [0.032, -0.067, 0.06], [-0.091, -0.04, 0.149], [0.08, 0.167, 0.049], [0.068, 0.071, 0.013], [-0.011, 0.016, 0.052]],
 "forces": [[-0.938, 1.331, -0.899], [-0.467, -1.183, -1.812], [2.152, 3.317, 4.69], [-6.424, 0.997, -6.632], [3.865, -9.814, -4.709], [-0.715, 10.431, -1.576], [-0.097, -3.168, 0.772], [3.306, -3.787, 0.276], [1.438, -6.136, 1.724], [-0.797, 7.658, 2.079], [-2.303, -1.078, 0.265], [7.038, -1.515, -1.023], [-5.199, 2.053, -0.51], [-0.382, 4.401, 1.54], [-2.571, -5.07, 1.097], [2.591, 0.549, -1.928], [4.274, 8.817, 0.459], [-4.961, -6.268, 0.63], [0.695, -1.206, 0.297], [0.48, 0.453, 0.543], [1.388, -1.525, 3.285], [-2.442, 5.067, 3.176], [1.058, 0.913, 1.449], [-2.567, -0.27, 0.912], [0.572, 2.002, -0.851], [-0.292, 0.462, -1.367], [0.475, 0.321, -0.383], [-2.528, -1.72, 0.082], [0.753, -7.186, -0.498], [2.595, 1.153, -1.085]],
 "work": [[0.068], [0.089], [0.115], [0.573], [1.037], [0.974], [0.017], [0.3], [0.258], [0.472], [0.05], [0.328], [0.496], [0.368], [0.493], [0.153], [0.412], [0.441], [0.101], [0.044], [0.526], [-0.115], [0.042], [0.192], [0.054], [0.061], [0.057], [0.243], [0.233], [0.033]]}

Sum of the work: 8.113 eV. Energy above the relaxed shape: 8.798 eV

C#C[C@H]1CCC=C[C@H]1C(C)C

{"atoms": ["C", "C", "C", "C", "C", "C", "C", "C", "C", "C", "C", "H", "H", "H", "H", "H", "H", "H", "H", "H", "H", "H", "H", "H", "H", "H", "H"],
 "positions": [[2.349, -0.125, -1.793], [1.478, 0.408, -1.15], [0.415, 1.071, -0.389], [-0.499, 1.869, -1.328], [-1.151, 0.958, -2.359], [-1.68, -0.29, -1.721], [-1.37, -0.673, -0.48], [-0.425, 0.07, 0.429], [0.424, -0.886, 1.286], [1.482, -0.135, 2.088], [-0.448, -1.689, 2.246], [3.115, -0.598, -2.354], [0.892, 1.768, 0.303], [-1.271, 2.342, -0.717], [0.068, 2.659, -1.817], [-1.96, 1.487, -2.867], [-0.425, 0.69, -3.131], [-2.344, -0.911, -2.31], [-1.812, -1.583, -0.097], [-1.018, 0.673, 1.131], [0.931, -1.577, 0.607], [2.214, 0.355, 1.449], [2.02, -0.823, 2.739], [1.014, 0.623, 2.723], [0.291, -2.487, 2.972], [-0.98, -1.02, 2.926], [-1.187, -2.304, 1.735]],
 "displacements": [[0.0, 0.0, 0.0], [0.0, 0.0, 0.0], [0.0, 0.0, 0.0], [0.0, 0.0, 0.0], [0.0, 0.0, 0.0], [0.0, 0.0, 0.0], [0.0, 0.0, 0.0], [0.0, 0.0, 0.0], [0.0, 0.0, 0.0], [0.0, 0.0, 0.0], [0.0, 0.0, 0.0], [0.0, 0.0, 0.0], [0.0, 0.0, 0.0], [0.0, 0.0, 0.0], [0.0, 0.0, 0.0], [0.0, 0.0, 0.0], [0.0, 0.0, 0.0], [0.0, 0.0, 0.0], [0.0, 0.0, 0.0], [0.0, 0.0, 0.0], [0.0, 0.0, 0.0], [0.0, 0.0, 0.0], [0.0, 0.0, 0.0], [0.0, 0.0, 0.0], [0.122, -0.132, 0.121], [0.0, 0.0, 0.0], [0.0, 0.0, 0.0]],
 "forces": [[-0.073, 0.039, 0.051], [0.059, -0.036, -0.041], [0.034, 0.027, 0.02], [-0.049, -0.044, 0.022], [0.003, 0.038, -0.003], [-0.017, -0.021, 0.011], [-0.01, -0.003, -0.019], [-0.055, -0.02, 0.044], [0.186, -0.15, 0.104], [0.013, 0.036, 0.022], [1.899, -2.017, 1.794], [0.018, -0.009, -0.011], [-0.012, -0.01, -0.01], [0.01, -0.002, -0.007], [0.023, 0.024, -0.012], [0.008, -0.009, 0.009], [0.0, -0.005, -0.007], [0.005, 0.005, 0.004], [-0.003, -0.006, -0.004], [-0.006, 0.014, -0.007], [-0.011, 0.012, 0.005], [-0.001, 0.01, -0.016], [-0.018, -0.006, -0.008], [0.008, -0.009, -0.013], [-2.251, 2.381, -2.16], [0.117, -0.11, 0.126], [0.119, -0.129, 0.105]],
 "work": [[0.0], [0.0], [0.0], [0.0], [0.0], [0.0], [0.0], [0.0], [0.0], [0.0], [0.0], [0.0], [0.0], [0.0], [0.0], [0.0], [0.0], [0.0], [0.0], [0.0], [0.0], [0.0], [0.0], [0.0], [0.425], [0.0], [0.0]]}

Sum of the work: 0.425 eV. Energy above the relaxed shape: 0.525 eV

C=C(C)[C@H](c1ccccc1)[S@](C)=O

{"atoms": ["C", "C", "C", "C", "C", "C", "C", "C", "C", "C", "S", "C", "O", "H", "H", "H", "H", "H", "H", "H", "H", "H", "H", "H", "H", "H", "H"],
 "positions": [[2.831, 1.575, 0.529], [1.457, 1.156, 0.848], [0.7, 2.077, 1.666], [1.159, -0.047, 0.265], [-0.207, -0.121, -0.509], [-1.666, 0.083, 0.131], [-2.594, 0.201, -0.636], [-2.68, 0.056, -2.169], [-1.27, -0.168, -2.483], [-0.001, -0.136, -1.778], [0.922, -1.399, 1.804], [0.359, -2.582, 0.639], [-0.078, -1.032, 2.632], [2.967, 2.541, 1.099], [3.377, 0.658, 0.078], [1.278, 2.96, 1.869], [0.359, 1.7, 2.286], [-0.148, 2.427, 0.956], [1.738, -0.751, -0.427], [-1.568, 0.193, 1.211], [-3.753, 0.399, -0.24], [-3.5, 0.021, -2.634], [-1.386, -0.516, -3.671], [0.811, -0.426, -2.326], [-0.531, -2.418, 0.33], [1.126, -3.022, -0.12], [0.284, -3.489, 1.319]],
 "displacements": [[0.002, 0.059, -0.08], [-0.088, -0.04, 0.057], [0.102, -0.009, 0.129], [0.125, 0.072, 0.017], [0.041, -0.063, 0.025], [-0.177, -0.078, 0.057], [0.054, 0.018, 0.058], [-0.091, 0.059, -0.098], [0.09, 0.053, 0.199], [0.2, 0.115, 0.138], [-0.075, -0.075, 0.153], [-0.022, 0.152, -0.085], [0.004, -0.089, 0.036], [-0.266, 0.102, 0.097], [-0.127, -0.21, 0.012], [0.15, 0.005, -0.053], [0.218, 0.149, -0.083], [0.057, -0.004, 0.07], [-0.078, -0.206, -0.041], [-0.024, -0.087, 0.066], [-0.151, 0.055, -0.028], [-0.006, 0.004, 0.027], [-0.084, -0.149, 0.08], [0.055, -0.004, 0.068], [0.077, 0.087, -0.004], [0.05, -0.049, -0.04], [-0.046, 0.069, -0.112]],
 "forces": [[-4.336, -1.999, 1.731], [8.357, 3.528, -1.569], [6.551, 11.139, -19.821], [-4.811, -5.981, -0.234], [-0.501, 1.719, 6.204], [12.346, -0.941, 4.974], [-14.173, 1.581, -7.407], [12.877, 0.049, 8.957], [-4.639, -0.89, -6.851], [-5.502, -0.631, -3.455], [8.897, -1.102, -6.988], [6.346, -5.104, 2.367], [-7.717, 2.595, 5.875], [1.52, -1.279, -1.229], [0.091, 2.647, 0.654], [0.146, 0.071, 0.438], [-10.039, -10.535, 18.787], [0.87, -0.262, 1.319], [0.603, 1.898, 1.299], [-0.753, -0.12, -0.347], [3.083, -0.451, -0.356], [-5.791, -0.357, -3.972], [1.607, 0.993, 2.697], [2.279, -0.147, -0.947], [-5.813, 1.326, -2.607], [-1.277, 1.565, 1.069], [-0.222, 0.688, -0.585]],
 "work": [[0.133], [0.483], [0.994], [0.518], [-0.013], [0.914], [0.583], [1.023], [0.914], [0.825], [0.827], [0.558], [0.025], [0.327], [0.28], [0.0], [2.659], [-0.071], [0.246], [-0.003], [0.24], [0.037], [0.034], [-0.031], [0.161], [0.092], [-0.062]]}

Sum of the work: 11.693 eV. Energy above the relaxed shape: 10.839 eV